## Computed tautomeric equilibria (isolated molecules, 298.15 K, ±0.3 kcal/mol)

tautomer A: tautomer B; ΔH (A to B) (kcal/mol); ΔG (A to B) (kcal/mol); B at equilibrium (%)
NC(O)C=C(O)O: NC(O)CC(=O)O; -21.6; -21.9; >99